# Computed conformers of CC/C=C\C=C\S(C)(=O)=O (isolated molecules, atoms numbered as in the SMILES, hydrogens last, machine-learned potential, ±0.4 kJ/mol)

{"conformer": "1", "shape": "C1-C2-C3-C4 -115°; C3-C4-C5-C6 180°; C5-C6-S7-C8 -113°", "energy_above_the_lowest_kj_per_mol": 0.0}
{"conformer": "2", "shape": "C1-C2-C3-C4 -120°; C3-C4-C5-C6 -179°; C5-C6-S7-C8 -111°", "energy_above_the_lowest_kj_per_mol": 0.0}
{"conformer": "3", "shape": "C1-C2-C3-C4 116°; C3-C4-C5-C6 180°; C5-C6-S7-C8 -113°", "energy_above_the_lowest_kj_per_mol": 0.1}
{"conformer": "4", "shape": "C1-C2-C3-C4 110°; C3-C4-C5-C6 179°; C5-C6-S7-C8 -111°", "energy_above_the_lowest_kj_per_mol": 0.3}
{"conformer": "5", "shape": "C1-C2-C3-C4 105°; C3-C4-C5-C6 -38°; C5-C6-S7-C8 -113°", "energy_above_the_lowest_kj_per_mol": 13.5}